A distorted molecule, calculated positions (Å) and forces (eV/Å, ±0.009). Atoms in the order of the SMILES, hydrogens last

FC(F)C=C=COc1ccccc1:

Energy above the relaxed shape: 7.832 eV

atom	x (Å)	y (Å)	z (Å)	Fx (eV/Å)	Fy (eV/Å)	Fz (eV/Å)
F1	-0.251	3.305	-0.009	-2.468	3.819	-8.652
C2	0.059	2.854	1.030	5.282	-7.350	10.185
F3	-0.139	3.732	2.046	-0.007	1.131	0.215
C4	-0.759	1.627	1.549	3.950	-2.810	-1.194
C5	-0.270	0.365	1.756	0.742	2.251	0.825
C6	0.486	-0.585	2.243	-0.185	-1.979	-3.058
O7	0.834	-1.904	1.138	1.416	1.131	7.964
C8	0.419	-1.473	0.050	-5.879	-1.054	-3.844
C9	1.206	-0.824	-0.823	4.265	0.389	4.107
C10	0.715	-0.658	-2.030	13.370	6.414	-2.656
C11	-0.353	-0.953	-2.502	-14.268	-5.029	-8.017
C12	-1.318	-1.722	-1.814	9.028	3.780	8.899
C13	-0.980	-1.849	-0.278	6.286	3.894	-10.373
H14	1.235	2.443	1.169	-2.656	1.497	-0.959
H15	-1.654	1.830	1.938	-3.809	0.837	0.920
H16	0.963	-0.950	3.116	0.119	0.414	0.634
H17	2.297	-0.548	-0.361	-2.697	-0.605	-1.780
H18	1.497	-0.175	-2.845	-1.820	-0.903	2.108
H19	-0.735	-0.850	-3.649	1.675	0.214	2.612
H20	-2.145	-2.070	-2.031	-7.804	-2.962	-2.986
H21	-1.572	-2.199	0.364	-4.543	-3.081	5.051